# Calculated enthalpies of isomers (gas phase, 298.15 K, machine-learned potential, ±0.01 eV)

## C7H10O4

isomer: enthalpy above the lowest of these (eV)
- COC(=O)/C(C)=C/OC(C)=O: 0.000
- COC(=O)/C(C)=C\OC(C)=O: 0.161

## C13H13N3O

- C=C[C@H](N/C=C\C(N)=O)c1ccc(C#N)cc1: 0.000
- C=C[C@H](N/C=C/C(N)=O)c1ccc(C#N)cc1: 0.148